Tautomers (calculated, isolated molecules, 298.15 K, from a machine-learned potential, ±1.5 kJ/mol)

tautomer A: tautomer B | ΔH (A to B) (kJ/mol) | ΔG (A to B) (kJ/mol)
- COC1NC1C(=O)O: COC1NC1=C(O)O | 172.1 | 167.3
- NC=CC=CC1CC1: N=CCC=CC1CC1 | 13.9 | 13.8
- NNC(S)C(=O)O: NNC(=S)C(O)O | 17.8 | 13.2
- NNC(S)C(=O)O: NN=C(S)C(O)O | 33.6 | 31.6
- NNC(S)C(=O)O: NNC(S)=C(O)O | 84.0 | 83.4
- COOC=CCC(=O)O: COOC=CC=C(O)O | 91.0 | 89.0
- NCC(CC=O)CCO: NCC(C=CO)CCO | 40.6 | 38.6
- O=[N+]([O-])C1CCN(O)C1: [O-][N+](O)=C1CCN(O)C1 | 49.4 | 48.8
- CC(C)(C)CC=CS: CC(C)(C)CCC=S | 10.1 | 9.8
- CCNC(=O)CBr: CCN=C(O)CBr | 65.1 | 66.6
- CCNC(=O)CBr: CCNC(O)=CBr | 96.4 | 98.1
- O=CCOC=O: O=COC=CO | 26.6 | 26.0
- N#Cc1nc(O)cs1: N#CC1=NC(=O)CS1 | 20.0 | 17.8
- Oc1coc(F)n1: O=C1COC(F)=N1 | -42.5 | -42.4
- c1noc2c1CCCN2: C1=C2CCCN=C2ON1 | 70.6 | 70.2
- c1noc2c1CCCN2: C1=NOC2=NCCCC12 | 55.6 | 53.8